Reaction enthalpies from bond strengths (calculated, isolated molecules, 298.15 K, bond dissociation enthalpies in kJ/mol, machine-learned potential, ±2 kJ/mol):

COCc1cccnc1NO + ClCl → ONc1ncccc1Cl + COCCl: ΔH -83.5 kJ/mol
  broken: C-C in COCc1cccnc1NO 429.1, Cl-Cl in ClCl 242.0
  formed: C-Cl in ONc1ncccc1Cl 405.6, C-Cl in COCCl 349.0